Heats of reaction (calculated, gas phase, 298.15 K, machine-learned potential, ±3 kJ/mol):

reaction,ΔH (kJ/mol)
C[Si](C)(C)CC(=O)CCC#N + CO = COC(O)(CCC#N)C[Si](C)(C)C,-18.9